Geometry (computed, gas phase, Å, at the energy minimum)

16
C5H7ClO3
H 0.795 0.132 2.228
C -0.826 0.712 0.820
O 0.899 -0.673 1.701
H -0.089 -0.986 -1.490
O -0.604 1.449 1.752
O 1.353 0.504 -1.048
H 2.626 -0.828 0.008
C 2.010 -0.759 -0.876
C 0.568 -0.640 -0.700
C -1.802 1.127 -0.256
H -1.239 1.483 -1.117
H -2.440 1.915 0.127
H 2.393 -1.196 -1.789
C -0.052 -0.594 0.682
Cl -2.830 -0.221 -0.801
H -0.762 -1.424 0.760
SMILES: O=C(CCl)[C@H](O)[C@@H]1CO1

31
C11H12N4O3S
N 3.888 1.881 -2.757
N 1.535 0.397 -3.487
O 4.990 2.306 -2.069
H -0.894 -1.458 2.674
C -1.551 -0.679 0.909
S 1.117 -0.660 1.613
H -0.848 0.503 -2.723
H 3.154 1.587 0.402
H 0.937 1.884 -2.197
O 1.324 0.161 -1.149
H 2.328 -0.213 -3.639
C -2.343 0.020 -1.248
H 1.869 -1.440 0.828
C -0.231 -0.455 0.481
O -3.998 -0.949 2.496
N 4.787 2.226 -0.717
C -2.714 -1.795 4.324
H -3.620 -0.582 0.376
H 1.541 1.086 -4.228
H -1.842 -2.441 4.415
H -3.607 -2.337 4.615
C -2.612 -0.423 0.037
C -1.044 0.217 -1.702
C 1.640 1.046 -2.210
C 0.007 -0.010 -0.823
C 3.580 1.766 -0.569
C -2.907 -1.271 2.921
C 3.012 1.548 -1.854
N -1.739 -1.167 2.207
H -3.168 0.198 -1.922
H -2.591 -0.949 4.998
SMILES: CC(=O)Nc1cccc(O[C@H](N)c2cnon2)c1S

19
C5H10O3S
C 0.730 0.065 0.054
H -2.835 0.816 1.650
H -2.360 0.211 3.239
H 1.452 -0.136 0.830
C -1.121 -0.504 1.621
H -0.284 -0.775 2.261
S 1.382 0.602 -1.451
H 2.506 -0.520 -3.138
H 1.298 -1.576 -2.344
C 2.082 -0.840 -2.189
O -1.566 0.212 -0.576
H -1.154 0.562 -1.392
O 0.268 1.001 -2.289
C -1.986 0.567 2.281
C -0.596 -0.055 0.295
H -1.411 1.475 2.454
H -1.716 -1.403 1.450
H 2.861 -1.224 -1.536
O 2.451 1.523 -1.220
SMILES: CC/C(O)=C/S(C)(=O)=O

21
C6H13FS
H 0.622 2.327 1.111
H -1.412 0.892 0.342
H -0.405 -1.163 -2.564
C -0.037 -0.562 -0.516
C -0.965 -0.779 -1.711
H 1.744 0.593 -0.068
H 1.619 0.073 -1.748
H -1.749 -1.499 -1.471
C -0.904 -0.029 0.632
S -0.054 0.300 2.202
H 1.204 -2.281 -0.938
H 1.251 -1.764 0.749
C 0.602 -1.888 -0.118
C 0.201 2.057 2.075
F -0.976 2.774 2.225
H 0.614 1.403 -1.171
H 0.877 2.338 2.880
C 1.048 0.440 -0.894
H -0.160 -2.629 0.127
H -1.441 0.155 -2.012
H -1.679 -0.759 0.868
SMILES: CC(C)(C)CSCF

28
C8H16F2N2
N -0.078 0.540 -2.495
H 0.910 2.029 1.687
H 0.371 1.808 -0.905
H -0.838 -0.788 -3.904
C -0.545 -1.793 -2.015
C -1.050 0.449 1.797
H -1.808 -0.296 1.576
H -1.285 1.179 -0.860
C 1.887 0.597 2.916
C 0.209 -0.237 -0.209
C 1.270 0.995 1.597
H -1.669 -1.295 -0.262
H -1.403 1.428 1.444
H -0.958 0.505 2.881
F 2.661 -0.505 2.755
H -0.270 -2.308 0.081
H 0.476 -2.075 -2.280
H -0.278 1.329 -3.094
H 1.162 0.382 3.699
H -2.005 -0.353 -2.647
C -0.240 0.925 -1.099
C -0.945 -0.581 -2.840
H -1.196 -2.636 -2.254
C -0.623 -1.473 -0.525
H 2.072 0.983 0.859
H 1.242 -0.464 -0.483
F 2.703 1.596 3.356
N 0.228 0.059 1.224
SMILES: CN(CC(F)F)[C@H]1CCCNC1

29
C12H15NO
C 1.704 0.329 -2.484
H -0.834 -0.123 1.917
H 3.501 -0.332 0.308
H -0.809 -1.832 5.341
H -1.766 -1.631 3.874
H 1.824 0.460 -3.552
H -0.291 -2.593 3.834
C -2.836 1.116 -3.699
H 2.194 -0.333 2.251
C 0.434 0.441 -1.907
C -1.968 0.841 -2.493
O -2.442 0.708 -1.382
N -0.633 0.735 -2.777
C 0.119 -0.237 2.424
H 1.068 -0.534 4.301
H -0.375 0.862 -3.739
C 1.381 -0.009 0.269
H 3.781 -0.031 -2.134
H -3.316 0.186 -4.000
C 2.801 0.054 -1.686
C 0.272 0.276 -0.537
H -0.712 0.375 -0.115
C 1.255 -0.202 1.720
H -0.407 0.414 4.375
C 0.056 -0.455 3.901
C 2.643 -0.115 -0.315
H -2.280 1.514 -4.546
H -3.612 1.817 -3.410
C -0.750 -1.702 4.261
SMILES: CC/C=C/c1cccc(NC(C)=O)c1